Bonds broken and formed (calculated, gas phase, 298.15 K, bond dissociation enthalpies in kJ/mol, ±2 kJ/mol):

Oc1ncccc1Br + ammonia (N) → hydroxylamine (NO) + 3-bromopyridine (Brc1cccnc1)
Broken: O-C in Oc1ncccc1Br 480, N-H in ammonia (N) 449
Formed: O-N in hydroxylamine (NO) 266, C-H in 3-bromopyridine (Brc1cccnc1) 454
ΔH = 929 - 720 = 209 kJ/mol